Geometry (calculated, isolated molecules, Å, at the energy minimum):

C[S@@](=O)c1cc(C(=O)O)on1, C5H5NO4S:

Rotational constants (GHz): 2.629, 0.500, 0.438

16
C5H5NO4S
O 1.531 0.567 -2.577
H 1.566 2.495 -0.567
O -1.418 -2.268 2.673
O -1.359 -0.162 1.072
C 0.222 -0.922 -0.302
H -1.343 -3.081 3.189
S 0.296 1.250 -2.142
H -0.109 3.124 -0.739
N -1.174 0.818 0.113
H 0.977 -1.526 -0.769
C -0.242 0.359 -0.684
H 1.111 3.450 -2.011
C -0.520 -2.364 1.686
O 0.215 -3.299 1.514
C 0.767 2.742 -1.261
C -0.521 -1.181 0.804

CC(C)(C)[C@@H]1SC[C@@H](S(N)(=O)=O)[C@@H]1C[C@@]12CCCN[C@@H]1[C@H](N)OC2, C16H31N3O3S2:

Rotational constants (GHz): 0.269, 0.189, 0.127

55
C16H31N3O3S2
C -0.857 1.724 2.777
H 0.622 -3.008 -0.065
H -0.811 3.251 0.468
O 4.414 -0.355 1.927
C -0.906 1.106 0.425
H 1.494 0.887 -0.663
H -1.511 -3.030 -2.376
H 2.042 1.938 1.969
H -1.433 -1.307 -2.731
H -4.556 0.545 1.059
H 3.961 0.546 -0.773
C 0.790 -2.673 -3.502
N 2.899 1.556 1.564
H 0.444 -4.212 -1.337
C 3.623 -0.488 -0.825
O 2.083 -0.495 2.760
H -0.378 0.957 3.382
C 1.126 -0.808 -1.855
S 3.024 -0.057 1.771
H 2.412 -1.790 0.406
H -1.972 2.233 -1.085
H -2.007 0.059 2.006
H 1.988 -3.390 -1.132
H -4.515 2.029 0.107
C 0.000 -0.141 0.477
H 1.850 -2.889 -3.613
C -1.793 1.187 -0.826
H -2.951 -0.523 -0.248
H 0.604 -0.106 -2.509
C -0.147 2.407 0.669
H 0.511 -1.922 -4.244
H -1.478 -1.873 -1.062
C 2.518 -0.727 0.189
C 0.450 -2.194 -2.084
O 0.210 2.382 2.049
H -3.739 0.463 -1.458
H 0.353 -0.239 1.501
H 3.748 2.022 1.846
H -1.894 3.416 3.144
C -1.080 -2.082 -2.049
H -0.620 -1.019 0.313
H -0.974 2.913 4.403
C -3.130 0.508 -0.556
C -1.769 1.089 1.705
S 2.873 -0.813 -2.444
H -3.414 2.061 2.362
C 0.907 -3.256 -1.089
N -2.955 1.894 1.476
C 1.232 -0.152 -0.445
H 4.470 -1.149 -0.674
H 0.230 -3.583 -3.719
C -3.892 1.249 0.545
H -1.292 0.730 -1.678
N -1.572 2.601 3.651
H 0.766 2.529 0.090

CC(C)(C)[C@@H]1SC[C@@H](S(N)(=O)=O)[C@@H]1C[C@@]12CCCN[C@H]1[C@@H](N)OC2, C16H31N3O3S2:

Rotational constants (GHz): 0.258, 0.204, 0.141

55
C16H31N3O3S2
S 3.101 1.593 0.010
H -0.836 3.126 -2.032
H -0.237 -1.587 1.989
O -0.227 3.441 -0.061
C 1.935 -2.993 1.238
H 1.042 0.171 -1.590
H 2.799 -3.216 0.615
C -2.798 -0.350 -1.217
H -1.739 3.337 2.735
H -4.376 -0.291 0.266
H -2.215 1.235 -2.565
H -2.310 -1.155 -0.664
H 2.828 2.838 1.804
C -3.743 0.411 -0.275
C 0.989 -0.225 -0.572
H -0.611 -4.044 -0.827
H -2.612 0.736 1.403
H -0.614 -3.301 2.031
N 2.227 2.387 1.130
H -1.031 -0.052 -2.443
C -1.032 1.376 -0.786
C 2.410 -0.056 -0.011
H -1.994 4.150 0.724
C -0.466 -2.450 1.365
O 4.422 1.469 0.543
H -0.810 -0.214 0.634
C -0.164 0.506 0.147
H -0.021 -1.911 -1.439
H 0.256 1.127 0.934
H 1.467 2.968 0.773
N -1.022 3.010 2.105
C 0.834 -1.756 -0.776
C 0.673 -2.782 0.396
H -2.731 2.622 -0.791
H 2.161 -2.135 1.870
O 2.895 2.158 -1.290
H 0.743 2.458 -1.572
H 3.837 -0.290 -1.643
C -2.141 2.115 -0.019
C -1.732 0.550 -1.861
S 2.316 -2.130 -1.774
C 3.345 -0.906 -0.894
C -0.279 2.613 -1.241
H -4.404 1.045 -0.871
N -3.084 1.292 0.700
H -3.393 -0.831 -1.996
H 0.207 -4.894 0.487
H 1.773 -3.843 1.902
C 0.325 -4.118 -0.270
H 4.104 -1.399 -0.293
H -1.411 -2.276 0.848
H 1.111 -4.430 -0.957
C -1.407 3.232 0.738
H -0.824 2.043 2.317
H 2.463 -0.372 1.028

CC(C)(C)[C@@H]1SC[C@@H](S(N)(=O)=O)[C@H]1C[C@@]12CCCN[C@H]1[C@H](N)OC2, C16H31N3O3S2:

Rotational constants (GHz): 0.258, 0.183, 0.147

55
C16H31N3O3S2
H -0.133 0.679 -3.074
H 3.573 0.173 -2.674
C 1.480 -0.736 -1.232
C 1.346 2.041 1.114
H -3.018 2.128 -0.695
C 1.569 -0.660 -2.775
H 1.112 0.788 -4.309
N -1.730 -2.530 1.843
N 0.304 2.147 4.441
H 0.936 -0.438 1.341
H -3.857 1.402 1.539
H 0.981 -4.025 0.064
N -1.959 1.218 2.401
C 0.053 -0.114 0.783
H 3.147 -0.512 -4.245
H -0.326 -2.725 -1.454
H -0.862 3.148 -0.085
O 1.646 1.744 2.487
C 0.078 -0.795 -0.590
H 0.422 0.370 3.434
O -2.772 -1.831 -0.334
C 0.432 1.438 3.206
H 1.391 1.510 -2.724
C 0.949 -2.953 0.241
H -0.714 2.909 2.231
H -2.182 -1.680 2.157
H -2.455 0.534 -0.233
C -2.865 1.834 1.420
H 1.317 3.125 0.964
H 3.536 -1.581 -2.895
H -2.944 2.917 1.593
H -0.662 -0.350 -1.254
S -1.821 -2.747 0.218
H 1.009 1.851 5.101
H -0.806 -0.478 1.332
H 2.147 1.626 0.506
C -0.650 1.804 2.218
H -2.049 -3.361 2.320
H 0.931 -2.761 1.311
H -0.575 1.835 -1.211
H -0.206 -1.796 -3.336
H 1.049 -1.736 -4.563
H -2.281 1.420 3.340
H 1.265 -2.777 -3.157
H 0.426 3.140 4.286
C 0.944 0.658 -3.240
C -0.228 -2.297 -0.455
S 2.400 -2.169 -0.525
C 3.047 -0.646 -3.167
C -2.364 1.595 -0.004
C 0.874 -1.816 -3.490
C -0.914 2.061 -0.200
C -0.030 1.425 0.866
O -1.955 -4.158 0.026
H 1.991 0.154 -0.863

CC(C)(C)[C@@H]1SC[C@@H](S(N)(=O)=O)[C@H]1C[C@]12CCCN[C@@H]1[C@H](N)OC2, C16H31N3O3S2:

Rotational constants (GHz): 0.257, 0.195, 0.156

55
C16H31N3O3S2
C -0.834 0.957 -4.006
C -1.431 -1.613 -0.695
H -1.682 -2.444 -1.365
C 0.333 0.215 0.850
N -1.888 1.835 2.090
H 1.125 -3.459 2.689
H 2.534 2.653 1.765
H 1.083 1.045 -3.027
O -0.672 3.426 0.560
H -2.415 2.207 2.866
C 0.465 0.294 -3.523
H -1.416 1.953 -2.327
H -0.117 -2.325 2.179
C -0.742 -0.505 -1.466
H -0.175 -1.738 -3.131
C 1.993 -0.973 3.307
H -1.337 0.303 -4.721
H 1.033 -0.039 -4.393
H 1.743 2.681 0.180
H -0.973 1.338 -0.392
H 0.896 1.197 2.687
H 4.099 -1.551 1.680
H 2.331 -1.712 4.034
S -0.558 2.731 1.809
H -0.440 -0.325 1.397
C -1.994 0.013 -2.202
C 0.243 -0.895 -2.571
H -4.017 -0.487 -1.596
C 3.286 -2.274 1.631
H 0.820 -3.222 0.970
H 2.693 -0.137 3.328
H -4.341 1.191 -0.143
H 1.611 -1.211 -0.137
C 0.872 -2.713 1.935
H 1.206 -1.219 -2.174
H 3.483 -3.057 2.365
S 2.969 0.625 0.533
H -3.368 1.940 -1.202
O -2.627 -1.000 -0.190
C 1.632 -0.614 0.776
H -0.606 1.887 -4.524
C -3.111 -0.065 -1.153
H 0.611 1.132 -1.058
C 1.976 2.062 1.043
H -2.242 -0.744 -2.953
H 3.292 -2.732 0.640
H 1.011 -0.625 3.632
C 0.710 1.474 1.653
H -0.891 -2.009 0.157
H -2.435 1.631 1.249
C 1.937 -1.614 1.923
N -3.396 1.203 -0.504
O -0.284 3.466 3.005
N -1.808 1.243 -2.939
C -0.189 0.602 -0.539

CC(C)(C)[C@@H]1CCCO1, C8H16O:

Rotational constants (GHz): 2.749, 1.234, 1.099

25
C8H16O
H -2.008 0.925 -2.165
O 0.974 0.436 1.244
H -0.929 -0.462 -2.287
H -0.293 1.173 -2.493
H 2.879 -0.367 1.395
C 0.690 0.228 -0.143
H 2.086 -2.632 0.910
H 0.450 -2.206 1.437
C -0.902 2.130 -0.001
H 0.191 -1.778 -0.907
H 1.878 -1.328 -1.091
H -0.184 2.765 -0.523
H -1.565 -0.126 1.408
H -1.905 2.488 -0.236
C 1.016 -1.256 -0.429
C 1.844 -0.596 1.677
H -0.735 2.238 1.069
H -1.705 -1.234 0.035
C -1.005 0.566 -1.932
H 1.358 0.871 -0.730
H -2.765 0.167 0.144
C -0.748 0.671 -0.430
H 1.778 -0.653 2.761
C -1.751 -0.186 0.337
C 1.350 -1.832 0.949